# Conformers of O=C(Cc1nc(O)ncc1NO)[C@@H]1Cc2scnc2[C@@H]2CCC[C@@H]12, computed (gas phase, atoms numbered as in the SMILES, hydrogens last, ±0.004 eV)

conformer: shape | ΔE (eV)
1: O1-C2-C3-C4 96°; C2-C3-C4-N5 100°; N5-C6-O7-H27 180°; C9-C10-N11-O12 -14°; C10-N11-O12-H30 124°; hydrogen bond N11-H···O1 2.13 Å | 0.000
2: O1-C2-C3-C4 35°; C2-C3-C4-N5 106°; N5-C6-O7-H27 180°; C9-C10-N11-O12 -4°; C10-N11-O12-H30 123°; hydrogen bond N11-H···O1 2.09 Å | 0.020
3: O1-C2-C3-C4 97°; C2-C3-C4-N5 101°; N5-C6-O7-H27 1°; C9-C10-N11-O12 -16°; C10-N11-O12-H30 123°; hydrogen bond N11-H···O1 2.13 Å | 0.034
4: O1-C2-C3-C4 108°; C2-C3-C4-N5 119°; N5-C6-O7-H27 1°; C9-C10-N11-O12 131°; C10-N11-O12-H30 112°; hydrogen bond O12-H···O1 2.00 Å | 0.055
5: O1-C2-C3-C4 111°; C2-C3-C4-N5 136°; N5-C6-O7-H27 180°; C9-C10-N11-O12 118°; C10-N11-O12-H30 114°; hydrogen bond O12-H···O1 1.91 Å | 0.074